# Geometry and vibrations of C=Cc1ccc(F)cc1, C8H7F (calculated, isolated molecules, Å, at the energy minimum)

Harmonic vibrations (cm^-1): 23, 146, 215, 326, 389, 418, 426, 489, 529, 644, 646, 729, 751, 826, 851, 857, 922, 957, 976, 1017, 1033, 1048, 1118, 1178, 1228, 1270, 1316, 1321, 1345, 1438, 1468, 1552, 1636, 1657, 1684, 3153, 3161, 3184, 3197, 3218, 3218, 3248
Zero-point energy: 78.3 kcal/mol
Entropy at 298.15 K (vibrations below 60 cm^-1 counted as 60): 361.1 J/(mol K)
Rotational constants (GHz): 5.087, 0.977, 0.819

16
C8H7F
H -0.9308 -2.2347 -1.0571
H 1.4690 2.0494 1.5417
C 0.7643 0.1831 0.7179
C -0.1281 -0.4376 -0.1635
H 1.4525 -0.4129 1.2997
H -1.6969 -0.0942 -1.5823
H -1.6693 2.3818 -1.3278
C -0.1889 -1.8934 -0.3441
H 1.3223 -2.5423 0.9978
C -0.0985 2.3231 0.1165
H 0.4316 -3.8582 0.0668
C 0.7854 1.5615 0.8632
C 0.5639 -2.8074 0.2749
F -0.0810 3.6584 0.2582
C -0.9952 1.7537 -0.7653
C -1.0003 0.3697 -0.8968